Calculated vibrations (gas phase, harmonic)

**c1ccc2c(c1)NC[C@@H]2CC1CC[C@@H]2CC[C@H]2CC1, C18H25N**

Harmonic vibrations (cm^-1): 22, 45, 56, 95, 111, 139, 170, 214, 233, 247, 277, 300, 306, 309, 336, 403, 424, 444, 474, 483, 507, 536, 540, 555, 580, 622, 652, 744, 745, 750, 764, 780, 792, 839, 851, 863, 870, 878, 903, 907, 924, 944, 944, 950, 985, 998, 1001, 1019, 1037, 1041, 1047, 1055, 1073, 1084, 1088, 1109, 1130, 1132, 1145, 1166, 1169, 1178, 1196, 1214, 1223, 1228, 1235, 1251, 1256, 1261, 1269, 1276, 1283, 1289, 1301, 1310, 1320, 1335, 1341, 1347, 1350, 1365, 1371, 1380, 1398, 1400, 1407, 1421, 1443, 1479, 1486, 1489, 1491, 1496, 1503, 1508, 1509, 1516, 1532, 1643, 1659, 3002, 3003, 3006, 3010, 3010, 3019, 3022, 3025, 3034, 3044, 3050, 3052, 3052, 3056, 3061, 3069, 3083, 3108, 3108, 3120, 3172, 3179, 3192, 3206, 3586
Zero-point energy: 248.8 kcal/mol
Entropy at 298.15 K (vibrations below 60 cm^-1 counted as 60): 530.2 J/(mol K)
Rotational constants (GHz): 0.667, 0.255, 0.222

**c1ccc2c(c1)NC[C@@H]2CC1CC[C@H]2CC[C@@H]2CC1, C18H25N**

Harmonic vibrations (cm^-1): 20, 41, 54, 94, 109, 136, 175, 186, 226, 249, 280, 290, 305, 318, 331, 402, 438, 447, 460, 485, 508, 537, 540, 555, 580, 622, 651, 740, 745, 751, 763, 776, 792, 837, 847, 864, 871, 878, 901, 914, 924, 943, 944, 951, 985, 988, 1001, 1022, 1037, 1042, 1049, 1054, 1071, 1085, 1087, 1110, 1126, 1131, 1143, 1168, 1169, 1175, 1198, 1214, 1226, 1228, 1235, 1251, 1257, 1262, 1269, 1276, 1278, 1295, 1300, 1308, 1319, 1336, 1340, 1345, 1353, 1367, 1370, 1379, 1397, 1400, 1409, 1422, 1443, 1479, 1486, 1488, 1492, 1497, 1503, 1509, 1509, 1516, 1532, 1643, 1659, 3002, 3005, 3006, 3010, 3011, 3016, 3021, 3025, 3035, 3048, 3050, 3053, 3054, 3055, 3057, 3071, 3082, 3108, 3113, 3120, 3173, 3180, 3193, 3206, 3589
Zero-point energy: 248.7 kcal/mol
Entropy at 298.15 K (vibrations below 60 cm^-1 counted as 60): 531.9 J/(mol K)
Rotational constants (GHz): 0.680, 0.243, 0.216

**c1ccc2c(c1)NC[C@@H]2C[C@H]1CC[C@@H]2CC[C@@H]2CC1, C18H25N**

Harmonic vibrations (cm^-1): 15, 37, 50, 85, 92, 122, 162, 197, 215, 256, 262, 278, 284, 315, 368, 387, 403, 428, 453, 470, 524, 536, 557, 582, 586, 634, 650, 732, 740, 751, 759, 764, 801, 840, 860, 862, 868, 884, 897, 909, 921, 942, 947, 961, 984, 991, 1008, 1017, 1031, 1039, 1045, 1057, 1075, 1085, 1088, 1112, 1117, 1129, 1156, 1169, 1172, 1180, 1189, 1213, 1221, 1225, 1235, 1258, 1264, 1265, 1272, 1276, 1286, 1292, 1298, 1313, 1320, 1340, 1344, 1349, 1359, 1363, 1365, 1382, 1399, 1401, 1406, 1411, 1443, 1478, 1483, 1486, 1487, 1496, 1501, 1502, 1508, 1514, 1530, 1643, 1660, 2989, 2999, 3000, 3006, 3009, 3014, 3018, 3034, 3043, 3052, 3053, 3055, 3058, 3060, 3065, 3066, 3088, 3104, 3106, 3122, 3172, 3180, 3192, 3205, 3593
Zero-point energy: 248.6 kcal/mol
Entropy at 298.15 K (vibrations below 60 cm^-1 counted as 60): 538.2 J/(mol K)
Rotational constants (GHz): 1.165, 0.146, 0.144

**CC(=O)N[C@@H](C#N)C[S@@](C)=O, C6H10N2O2S**

Harmonic vibrations (cm^-1): 16, 41, 63, 85, 120, 129, 174, 208, 223, 267, 302, 334, 368, 410, 440, 548, 569, 600, 646, 674, 696, 703, 823, 907, 956, 970, 990, 1022, 1040, 1063, 1085, 1151, 1232, 1258, 1281, 1334, 1345, 1371, 1409, 1449, 1460, 1477, 1478, 1496, 1538, 1748, 2291, 3052, 3058, 3058, 3069, 3131, 3135, 3153, 3168, 3177, 3583
Zero-point energy: 102.0 kcal/mol
Entropy at 298.15 K (vibrations below 60 cm^-1 counted as 60): 472.4 J/(mol K)
Rotational constants (GHz): 1.529, 0.619, 0.529

**CC(=O)N[C@@H](C#N)C[S@](C)=O, C6H10N2O2S**

Harmonic vibrations (cm^-1): 16, 40, 51, 82, 92, 119, 191, 207, 218, 245, 302, 326, 374, 400, 428, 546, 569, 602, 650, 667, 695, 711, 843, 918, 952, 978, 987, 1023, 1036, 1063, 1088, 1138, 1237, 1248, 1287, 1325, 1340, 1374, 1410, 1437, 1454, 1475, 1482, 1496, 1552, 1749, 2290, 3044, 3054, 3061, 3071, 3127, 3146, 3151, 3156, 3161, 3564
Zero-point energy: 101.9 kcal/mol
Entropy at 298.15 K (vibrations below 60 cm^-1 counted as 60): 476.9 J/(mol K)
Rotational constants (GHz): 1.393, 0.613, 0.507

**CC(C)(C/C=N/c1nnsn1)n1cccc1, C10H13N5S**

Harmonic vibrations (cm^-1): 17, 33, 42, 64, 98, 108, 168, 232, 247, 260, 278, 309, 334, 353, 370, 429, 468, 481, 534, 568, 591, 621, 624, 653, 699, 722, 735, 781, 829, 839, 843, 878, 886, 887, 931, 941, 960, 975, 998, 1034, 1044, 1074, 1098, 1102, 1114, 1178, 1196, 1208, 1232, 1262, 1300, 1323, 1337, 1342, 1388, 1394, 1415, 1428, 1437, 1474, 1493, 1495, 1500, 1509, 1520, 1526, 1557, 1697, 3043, 3045, 3050, 3079, 3115, 3125, 3132, 3133, 3135, 3247, 3260, 3274, 3290
Zero-point energy: 143.5 kcal/mol
Entropy at 298.15 K (vibrations below 60 cm^-1 counted as 60): 512.6 J/(mol K)
Rotational constants (GHz): 0.904, 0.261, 0.230